Enthalpies of homolysis (calculated, gas phase, 298.15 K, ±2 kJ/mol)

CNS(C)(=O)=O

bond,radicals formed,enthalpy of homolysis (kJ/mol)
C-S,CN[S](=O)=O + [CH3],310
N-S,C[NH] + C[S](=O)=O,312
C-N,[CH3] + CS([NH])(=O)=O,363
C-H,[CH2]NS(C)(=O)=O + [H],399
N-H,C[N]S(C)(=O)=O + [H],415
C-H,[CH2]S(=O)(=O)NC + [H],435

COC(=O)CNS(=O)(=O)CBr

bond,radicals formed,enthalpy of homolysis (kJ/mol)
C-Br,[CH2]S(=O)(=O)NCC(=O)OC + [Br],286
C-S,COC(=O)CN[S](=O)=O + [CH2]Br,291
N-S,COC(=O)C[NH] + O=[S](=O)CBr,320
C-N,[CH2]C(=O)OC + [NH]S(=O)(=O)CBr,361
C-H,COC(=O)[CH]NS(=O)(=O)CBr + [H],361
C-C,CO[C]=O + [CH2]NS(=O)(=O)CBr,369
C-O,[CH3] + [O]C(=O)CNS(=O)(=O)CBr,378
C-H,COC(=O)CNS(=O)(=O)[CH]Br + [H],414
C-H,[CH2]OC(=O)CNS(=O)(=O)CBr + [H],420
C-O,C[O] + O=[C]CNS(=O)(=O)CBr,428
N-H,COC(=O)C[N]S(=O)(=O)CBr + [H],440

COC(=O)CNS(=O)(=O)CC#N

bond,radicals formed,enthalpy of homolysis (kJ/mol)
C-S,COC(=O)CN[S](=O)=O + [CH2]C#N,268
N-S,COC(=O)C[NH] + N#CC[S](=O)=O,331
C-N,[CH2]C(=O)OC + N#CCS([NH])(=O)=O,371
C-H,COC(=O)[CH]NS(=O)(=O)CC#N + [H],372
C-C,CO[C]=O + [CH2]NS(=O)(=O)CC#N,378
C-O,[CH3] + N#CCS(=O)(=O)NCC([O])=O,387
C-H,COC(=O)CNS(=O)(=O)[CH]C#N + [H],402
C-H,[CH2]OC(=O)CNS(=O)(=O)CC#N + [H],422
C-O,C[O] + N#CCS(=O)(=O)NC[C]=O,433
N-H,COC(=O)C[N]S(=O)(=O)CC#N + [H],450
C-C,[CH2]S(=O)(=O)NCC(=O)OC + [C]#N,498